Computed vibrations (gas phase, harmonic)

**N#C[C@H]1C=C([C@@H]2CO2)C1, C7H7NO**

Frequencies (harmonic, cm-1): 60, 79, 146, 204, 208, 316, 405, 507, 529, 552, 701, 769, 860, 865, 894, 946, 969, 991, 1018, 1069, 1100, 1124, 1157, 1170, 1181, 1194, 1226, 1271, 1281, 1332, 1443, 1483, 1525, 1693, 2288, 3070, 3090, 3115, 3129, 3136, 3216, 3233
Zero-point energy: 326 kJ/mol
Entropy at 298.15 K (vibrations below 60 cm^-1 counted as 60): 378.9 J/(mol K)
Rotational constants (GHz): 4.444, 0.858, 0.826

**N#C[C@H]1C=C(CO)C1, C6H7NO**

Frequencies (harmonic, cm-1): 60, 95, 162, 206, 281, 311, 368, 463, 524, 566, 713, 760, 863, 920, 969, 971, 999, 1052, 1074, 1118, 1177, 1187, 1226, 1231, 1321, 1333, 1368, 1419, 1482, 1505, 1687, 2288, 3030, 3074, 3090, 3095, 3135, 3214, 3838
Zero-point energy: 312 kJ/mol
Entropy at 298.15 K (vibrations below 60 cm^-1 counted as 60): 370.3 J/(mol K)
Rotational constants (GHz): 5.019, 1.085, 1.032

**N#C[C@H]1C=C(F)C1, C5H4FN**

Frequencies (harmonic, cm-1): 101, 177, 296, 409, 451, 500, 556, 684, 778, 839, 955, 968, 1005, 1054, 1117, 1172, 1208, 1238, 1331, 1357, 1487, 1715, 2291, 3085, 3098, 3147, 3262
Zero-point energy: 205 kJ/mol
Entropy at 298.15 K (vibrations below 60 cm^-1 counted as 60): 328.1 J/(mol K)
Rotational constants (GHz): 8.160, 1.539, 1.474

**N#C[C@H]1C=C([SiH3])C1, C5H7NSi**

Frequencies (harmonic, cm-1): 70, 105, 147, 215, 224, 347, 419, 535, 558, 657, 665, 756, 872, 909, 942, 955, 969, 976, 985, 1044, 1123, 1126, 1188, 1217, 1264, 1327, 1479, 1610, 2255, 2260, 2267, 2288, 3071, 3086, 3131, 3204
Zero-point energy: 265 kJ/mol
Entropy at 298.15 K (vibrations below 60 cm^-1 counted as 60): 366.8 J/(mol K)
Rotational constants (GHz): 7.072, 1.007, 0.987